Enthalpies of homolysis (computed, isolated molecules, 298.15 K, from a machine-learned potential, ±0.02 eV)

O=Cc1ccnc(O)n1:

bond	radicals formed	enthalpy of homolysis (eV)
C-C	[CH]=O + Oc1n[c]ccn1	3.988
C-O	O=Cc1ccn[c]n1 + [OH]	5.138
C-H	O=[C]c1ccnc(O)n1 + [H]	4.074
C-H	O=Cc1[c]cnc(O)n1 + [H]	5.111
C-H	O=Cc1c[c]nc(O)n1 + [H]	4.682
O-H	[O]c1nccc(C=O)n1 + [H]	4.527

O=Cc1ccnc(S)n1:

bond	radicals formed	enthalpy of homolysis (eV)
C-C	[CH]=O + Sc1n[c]ccn1	3.983
C-S	O=Cc1ccn[c]n1 + [SH]	3.797
C-H	O=[C]c1ccnc(S)n1 + [H]	4.072
C-H	O=Cc1[c]cnc(S)n1 + [H]	5.080
C-H	O=Cc1c[c]nc(S)n1 + [H]	4.664
S-H	O=Cc1ccnc([S])n1 + [H]	3.893

O=Cc1nccc(O)n1:

bond	radicals formed	enthalpy of homolysis (eV)
C-C	[CH]=O + Oc1ccn[c]n1	3.989
C-O	O=Cc1n[c]ccn1 + [OH]	5.073
C-H	O=[C]c1nccc(O)n1 + [H]	3.995
C-H	O=Cc1n[c]cc(O)n1 + [H]	4.714
C-H	O=Cc1nc[c]c(O)n1 + [H]	5.043
O-H	[O]c1ccnc(C=O)n1 + [H]	4.570

OCc1nccc(O)n1:

bond	radicals formed	enthalpy of homolysis (eV)
C-O	[OH] + [CH2]c1nccc(O)n1	3.737
C-C	[CH2]O + Oc1ccn[c]n1	4.366
C-O	OCc1n[c]ccn1 + [OH]	5.059
O-H	[O]Cc1nccc(O)n1 + [H]	4.738
C-H	O[CH]c1nccc(O)n1 + [H]	3.483
C-H	OCc1n[c]cc(O)n1 + [H]	4.717
C-H	OCc1nc[c]c(O)n1 + [H]	5.062
O-H	[O]c1ccnc(CO)n1 + [H]	4.473

Oc1ccnc(Cl)n1:

bond	radicals formed	enthalpy of homolysis (eV)
C-O	[OH] + Clc1n[c]ccn1	5.074
C-Cl	Oc1ccn[c]n1 + [Cl]	4.058
O-H	[O]c1ccnc(Cl)n1 + [H]	4.529
C-H	Oc1[c]cnc(Cl)n1 + [H]	5.079
C-H	Oc1c[c]nc(Cl)n1 + [H]	4.718

Oc1ccnc(F)n1:

bond	radicals formed	enthalpy of homolysis (eV)
C-O	[OH] + Fc1n[c]ccn1	5.095
C-F	Oc1ccn[c]n1 + [F]	5.621
O-H	[O]c1ccnc(F)n1 + [H]	4.522
C-H	Oc1[c]cnc(F)n1 + [H]	5.107
C-H	Oc1c[c]nc(F)n1 + [H]	4.737

Oc1nccc(Br)n1:

bond	radicals formed	enthalpy of homolysis (eV)
C-O	[OH] + Brc1ccn[c]n1	5.141
C-Br	Oc1n[c]ccn1 + [Br]	3.332
O-H	[O]c1nccc(Br)n1 + [H]	4.506
C-H	Oc1n[c]cc(Br)n1 + [H]	4.669
C-H	Oc1nc[c]c(Br)n1 + [H]	5.080

Oc1nccc(Cl)n1:

bond	radicals formed	enthalpy of homolysis (eV)
C-O	[OH] + Clc1ccn[c]n1	5.142
C-Cl	Oc1n[c]ccn1 + [Cl]	4.004
O-H	[O]c1nccc(Cl)n1 + [H]	4.514
C-H	Oc1n[c]cc(Cl)n1 + [H]	4.681
C-H	Oc1nc[c]c(Cl)n1 + [H]	5.090